Calculated geometry and vibrations (isolated molecules, Å, at the energy minimum)

CC(C)COc1cccc([N+](=O)[O-])c1, C10H13NO3:

Harmonic vibrations (cm^-1): 37, 44, 55, 80, 147, 168, 192, 217, 248, 253, 261, 325, 389, 402, 429, 442, 493, 546, 549, 602, 686, 686, 752, 813, 828, 858, 886, 927, 934, 941, 955, 975, 994, 998, 1013, 1073, 1099, 1120, 1169, 1175, 1194, 1214, 1282, 1291, 1310, 1338, 1362, 1382, 1385, 1409, 1420, 1434, 1478, 1495, 1498, 1512, 1515, 1520, 1528, 1592, 1632, 1671, 3000, 3031, 3032, 3040, 3057, 3103, 3108, 3120, 3132, 3199, 3214, 3247, 3254
Zero-point energy: 579 kJ/mol
Entropy at 298.15 K (vibrations below 60 cm^-1 counted as 60): 485.4 J/(mol K)
Rotational constants (GHz): 1.302, 0.334, 0.274

27
CC(C)COc1cccc([N+](=O)[O-])c1 C10H13NO3
H 3.108 -0.568 -1.419
H -1.788 0.961 -2.281
C -1.861 1.918 1.415
H 3.050 -3.522 -0.469
H 1.767 -0.678 -2.563
N -1.875 2.273 2.842
H -3.357 2.705 -1.483
O -1.110 1.674 3.584
C -0.957 0.597 -0.348
H 2.976 -1.964 -2.488
C -2.727 2.572 0.561
H 1.890 -3.325 0.844
O -2.651 3.145 3.202
C 1.580 -1.981 -0.839
C -2.694 2.215 -0.785
H 0.881 -2.656 -1.338
H 0.197 -1.536 0.758
C 0.760 -1.008 -0.017
C -0.970 0.934 1.000
H -3.396 3.325 0.942
H -0.326 0.472 1.728
C 2.403 -1.253 -1.893
C -1.823 1.241 -1.239
H 1.417 -0.276 0.467
C 2.472 -2.791 0.094
O -0.143 -0.337 -0.889
H 3.177 -2.140 0.613

CC(C)COc1ccccc1, C10H14O:

Harmonic vibrations (cm^-1): 44, 55, 108, 146, 217, 238, 246, 257, 304, 402, 418, 434, 498, 516, 598, 623, 703, 765, 827, 832, 864, 897, 936, 941, 972, 978, 995, 997, 1014, 1045, 1085, 1105, 1168, 1171, 1192, 1196, 1214, 1280, 1288, 1329, 1340, 1359, 1381, 1408, 1419, 1432, 1491, 1495, 1498, 1511, 1517, 1521, 1537, 1637, 1654, 2991, 3029, 3030, 3035, 3050, 3100, 3105, 3116, 3133, 3183, 3190, 3204, 3212, 3222
Zero-point energy: 572 kJ/mol
Entropy at 298.15 K (vibrations below 60 cm^-1 counted as 60): 428.8 J/(mol K)
Rotational constants (GHz): 3.186, 0.505, 0.453

25
CC(C)COc1ccccc1 C10H14O
C 2.725 2.541 0.512
H -3.049 -2.043 0.811
H 3.307 -0.080 2.568
H -1.320 0.104 -2.509
H 1.185 -0.832 1.597
H -2.750 -0.906 -2.755
C 2.812 0.543 1.836
C 1.527 2.126 -0.043
C 3.378 1.751 1.458
H -2.729 0.077 -0.462
H -2.217 -2.937 -0.464
C -2.103 -0.788 -0.695
H 4.311 2.077 1.892
C -2.825 -2.055 -0.256
H 1.007 2.727 -0.775
C -0.820 -0.642 0.098
H -0.141 -1.472 -0.132
O -0.215 0.589 -0.258
H 3.152 3.486 0.208
C 1.605 0.111 1.285
C 0.962 0.908 0.342
H -3.765 -2.166 -0.795
H -1.029 -0.656 1.172
C -1.823 -0.807 -2.191
H -1.184 -1.655 -2.445

CC(C)c1cccc(OCC#N)c1, C11H13NO:

Harmonic vibrations (cm^-1): 29, 50, 60, 120, 150, 184, 234, 254, 262, 283, 313, 326, 365, 409, 467, 469, 536, 565, 628, 632, 712, 714, 801, 868, 872, 904, 912, 934, 941, 975, 989, 1015, 1046, 1094, 1097, 1108, 1140, 1174, 1181, 1222, 1276, 1297, 1318, 1351, 1357, 1380, 1404, 1406, 1423, 1480, 1492, 1494, 1498, 1510, 1513, 1533, 1644, 1654, 2294, 3032, 3034, 3040, 3049, 3105, 3110, 3116, 3119, 3134, 3180, 3197, 3202, 3214
Zero-point energy: 568 kJ/mol
Entropy at 298.15 K (vibrations below 60 cm^-1 counted as 60): 467.1 J/(mol K)
Rotational constants (GHz): 0.977, 0.642, 0.447

26
CC(C)c1cccc(OCC#N)c1 C11H13NO
H 2.687 0.709 -0.829
C 1.736 0.199 -0.999
C 0.503 1.553 2.338
C -3.161 -0.740 0.338
H 0.212 0.210 -2.545
H 1.086 -1.859 -1.237
H -0.826 -0.560 -0.602
C -1.274 0.321 1.312
H -4.225 -0.795 0.551
C 1.321 1.282 1.242
C 0.847 0.527 0.178
C 2.011 -1.302 -1.080
C 1.151 0.714 -2.312
H 0.956 1.785 -2.265
O -2.574 -0.108 1.443
C -0.468 0.045 0.218
H 0.881 2.141 3.162
H -1.445 1.269 3.221
H 2.336 1.658 1.219
H 2.469 -1.667 -0.162
C -2.658 -2.110 0.121
C -0.794 1.075 2.382
H -3.015 -0.165 -0.578
H 2.680 -1.521 -1.912
N -2.274 -3.183 -0.069
H 1.841 0.525 -3.134

CC(C)c1cccc(OCC(F)(F)F)c1, C11H13F3O:

Harmonic vibrations (cm^-1): 24, 35, 48, 80, 119, 145, 182, 214, 232, 240, 253, 275, 324, 340, 373, 438, 471, 490, 546, 565, 574, 590, 632, 687, 712, 743, 788, 867, 887, 889, 894, 934, 957, 974, 985, 1007, 1013, 1068, 1124, 1128, 1141, 1173, 1191, 1204, 1205, 1220, 1291, 1306, 1327, 1331, 1350, 1352, 1372, 1403, 1422, 1460, 1492, 1493, 1497, 1508, 1509, 1516, 1528, 1635, 1662, 3033, 3035, 3035, 3039, 3092, 3106, 3112, 3116, 3118, 3182, 3188, 3198, 3217
Zero-point energy: 586 kJ/mol
Entropy at 298.15 K (vibrations below 60 cm^-1 counted as 60): 504.3 J/(mol K)
Rotational constants (GHz): 1.494, 0.227, 0.214

28
CC(C)c1cccc(OCC(F)(F)F)c1 C11H13F3O
C 0.667 -1.020 2.320
H -1.325 0.313 1.014
H -0.955 2.373 -2.859
C 0.730 -2.545 2.403
C -0.508 0.538 -0.944
H 0.556 0.630 -2.822
H 2.522 -0.549 -1.942
H 1.799 -0.703 4.136
H 2.600 -1.309 0.393
C 1.725 -0.790 0.028
C 1.823 -0.389 3.093
C -3.070 2.292 -2.816
H 2.782 -0.694 2.674
H -0.104 -3.003 1.874
C -0.469 0.112 0.384
F -3.231 3.327 -1.994
H 1.772 0.699 3.059
F -4.076 1.446 -2.607
C 1.682 -0.364 -1.288
F -3.172 2.747 -4.071
O -1.658 1.180 -1.316
H 1.655 -2.917 1.961
C 0.565 0.306 -1.792
H -0.268 -0.695 2.781
H -1.658 0.810 -3.357
C -1.725 1.630 -2.639
C 0.641 -0.554 0.883
H 0.701 -2.870 3.443

CC(C)c1cccc(OCC2CC2)c1, C13H18O:

Harmonic vibrations (cm^-1): 29, 48, 50, 86, 122, 128, 176, 231, 244, 251, 278, 306, 326, 328, 408, 462, 470, 494, 565, 598, 635, 714, 725, 781, 800, 827, 853, 869, 890, 899, 932, 933, 952, 973, 974, 986, 1013, 1048, 1055, 1074, 1082, 1096, 1100, 1136, 1140, 1172, 1178, 1202, 1205, 1225, 1228, 1288, 1298, 1298, 1352, 1356, 1379, 1383, 1401, 1420, 1452, 1476, 1479, 1492, 1496, 1508, 1512, 1517, 1523, 1534, 1644, 1650, 2996, 3030, 3032, 3036, 3045, 3102, 3108, 3116, 3118, 3146, 3152, 3176, 3178, 3193, 3204, 3210, 3233, 3246
Zero-point energy: 736 kJ/mol
Entropy at 298.15 K (vibrations below 60 cm^-1 counted as 60): 495.7 J/(mol K)
Rotational constants (GHz): 1.108, 0.349, 0.288

32
CC(C)c1cccc(OCC2CC2)c1 C13H18O
C -0.061 2.598 -2.507
H -2.246 -1.321 3.682
C 0.673 -3.089 -0.882
H -0.385 0.270 0.688
H -0.337 4.794 -2.704
H -0.410 -2.769 2.888
C -0.494 -1.757 2.485
C 0.667 -1.948 -1.662
H 2.104 2.935 -2.221
H 1.473 -1.172 3.199
H 1.479 3.469 -3.846
H 0.307 4.264 -1.087
C 0.436 -0.850 3.288
C 0.299 -3.033 0.461
H -1.147 1.491 -1.029
H 0.950 -1.969 -2.704
O 0.307 0.341 -1.933
H -2.617 -1.957 2.073
C -0.089 -0.669 0.244
H -2.076 -0.290 2.262
C 1.257 3.242 -2.815
C -0.127 1.588 -1.410
C -1.946 -1.308 2.634
H 0.523 1.894 -0.583
C 0.282 -0.730 -1.095
C 0.175 4.034 -2.134
C -0.083 -1.827 1.032
H -0.721 2.410 -3.342
H 0.373 0.180 2.935
H 0.304 -3.932 1.063
H 0.161 -0.858 4.343
H 0.968 -4.032 -1.321

CC(C)c1cccc(OCCO)c1, C11H16O2:

Harmonic vibrations (cm^-1): 33, 50, 60, 107, 122, 146, 226, 233, 246, 262, 299, 311, 328, 388, 438, 465, 470, 495, 565, 618, 633, 713, 722, 800, 862, 870, 900, 911, 928, 932, 973, 974, 987, 1014, 1081, 1095, 1100, 1116, 1139, 1140, 1173, 1179, 1224, 1240, 1273, 1290, 1300, 1352, 1355, 1382, 1388, 1402, 1409, 1421, 1444, 1480, 1492, 1497, 1506, 1509, 1509, 1515, 1533, 1644, 1651, 3015, 3028, 3030, 3032, 3038, 3072, 3102, 3108, 3113, 3116, 3118, 3177, 3193, 3206, 3209, 3826
Zero-point energy: 660 kJ/mol
Entropy at 298.15 K (vibrations below 60 cm^-1 counted as 60): 482.2 J/(mol K)
Rotational constants (GHz): 1.256, 0.421, 0.347

29
CC(C)c1cccc(OCCO)c1 C11H16O2
H -3.989 -2.222 0.420
H 0.216 2.429 1.519
C 0.958 2.886 0.862
C 0.681 -0.099 -2.822
C -0.655 -0.766 -0.945
C 1.863 1.825 0.241
H -2.326 -3.805 -0.084
H 3.218 1.746 1.929
H 2.595 2.333 -0.391
O -1.678 -1.557 -0.513
H 1.932 0.542 1.989
H 0.924 -0.175 -3.872
H 0.426 3.448 0.095
H -2.380 -0.477 1.110
C 0.052 0.104 -0.126
H 1.544 3.585 1.459
H 3.289 0.319 0.887
H 2.191 1.380 -2.421
C -2.035 -1.484 0.859
C -0.342 -0.871 -2.302
C 1.088 0.885 -0.655
H -3.470 -2.463 2.095
H -0.909 -1.552 -2.919
H -1.177 -1.742 1.484
C 2.623 1.061 1.324
H -0.188 0.185 0.924
C -3.142 -2.488 1.058
C 1.395 0.778 -2.005
O -2.705 -3.806 0.799